**Bond strengths (computed, gas phase, 298.15 K, some bonds left out, machine-learned potential, ±2 kJ/mol)**

**COC=NOC(=O)CB(O)O**

bond: radicals formed; bond dissociation enthalpy (kJ/mol)
- C-O: [CH3] + [O]C=NOC(=O)CB(O)O; 288
- C-O: C[O] + [CH]=NOC(=O)CB(O)O; 429
- N-O: COC=[N] + [O]C(=O)CB(O)O; 230
- C-O: COC=N[O] + O=[C]CB(O)O; 342
- C-C: COC=NO[C]=O + [CH2]B(O)O; 387
- C-B: [CH2]C(=O)ON=COC + O[B]O; 441
- B-O: COC=NOC(=O)C[B]O + [OH]; 631
- C-H: [CH2]OC=NOC(=O)CB(O)O + [H]; 431
- C-H: CO[C]=NOC(=O)CB(O)O + [H]; 453
- C-H: COC=NOC(=O)[CH]B(O)O + [H]; 393
- O-H: COC=NOC(=O)CB([O])O + [H]; 488

**COC=NOC(=O)CCC(=O)O**

- C-O: [CH3] + [O]C=NOC(=O)CCC(=O)O; 287
- C-O: C[O] + [CH]=NOC(=O)CCC(=O)O; 419
- N-O: COC=[N] + [O]C(=O)CCC(=O)O; 227
- C-O: COC=N[O] + O=[C]CCC(=O)O; 338
- C-C: COC=NO[C]=O + [CH2]CC(=O)O; 386
- C-C: [CH2]C(=O)ON=COC + [CH2]C(=O)O; 350
- C-C: [CH2]CC(=O)ON=COC + O=[C]O; 393
- C-O: COC=NOC(=O)CC[C]=O + [OH]; 461
- C-H: [CH2]OC=NOC(=O)CCC(=O)O + [H]; 422
- C-H: CO[C]=NOC(=O)CCC(=O)O + [H]; 453
- C-H: COC=NOC(=O)[CH]CC(=O)O + [H]; 400
- C-H: COC=NOC(=O)C[CH]C(=O)O + [H]; 400
- O-H: COC=NOC(=O)CCC([O])=O + [H]; 463

**COC=NOC(=O)CNC(C)=O**

- C-O: [CH3] + CC(=O)NCC(=O)ON=C[O]; 290
- C-O: C[O] + [CH]=NOC(=O)CNC(C)=O; 421
- N-O: COC=[N] + CC(=O)NCC([O])=O; 232
- C-O: COC=N[O] + CC(=O)NC[C]=O; 341
- C-C: COC=NO[C]=O + [CH2]NC(C)=O; 357
- C-N: [CH2]C(=O)ON=COC + CC([NH])=O; 386
- C-N: COC=NOC(=O)C[NH] + C[C]=O; 406
- C-C: COC=NOC(=O)CN[C]=O + [CH3]; 373
- C-H: [CH2]OC=NOC(=O)CNC(C)=O + [H]; 420
- C-H: CO[C]=NOC(=O)CNC(C)=O + [H]; 455
- C-H: COC=NOC(=O)[CH]NC(C)=O + [H]; 353
- N-H: COC=NOC(=O)C[N]C(C)=O + [H]; 456
- C-H: [CH2]C(=O)NCC(=O)ON=COC + [H]; 412

**COC=NOC(C)=O**

- C-O: [CH3] + CC(=O)ON=C[O]; 280
- C-O: C[O] + [CH]=NOC(C)=O; 418
- N-O: COC=[N] + CC([O])=O; 220
- C-O: COC=N[O] + C[C]=O; 333
- C-C: COC=NO[C]=O + [CH3]; 385
- C-H: [CH2]OC=NOC(C)=O + [H]; 419
- C-H: CO[C]=NOC(C)=O + [H]; 452
- C-H: [CH2]C(=O)ON=COC + [H]; 412

**COCC(=O)ON=CO**

- C-O: [CH3] + [O]CC(=O)ON=CO; 358
- C-O: C[O] + [CH2]C(=O)ON=CO; 332
- C-C: [CH2]OC + O=[C]ON=CO; 363
- C-O: COC[C]=O + [O]N=CO; 338
- N-O: COCC([O])=O + [N]=CO; 239
- C-O: [CH]=NOC(=O)COC + [OH]; 468
- C-H: [CH2]OCC(=O)ON=CO + [H]; 409
- C-H: CO[CH]C(=O)ON=CO + [H]; 367
- C-H: COCC(=O)ON=[C]O + [H]; 473
- O-H: COCC(=O)ON=C[O] + [H]; 386

**COCC=NOC(=O)Cc1ccc([N+](=O)[O-])cc1**

- C-O: [CH3] + [O]CC=NOC(=O)Cc1ccc([N+](=O)[O-])cc1; 359
- C-O: C[O] + [CH2]C=NOC(=O)Cc1ccc([N+](=O)[O-])cc1; 299
- C-C: [CH2]OC + [CH]=NOC(=O)Cc1ccc([N+](=O)[O-])cc1; 391
- N-O: COCC=[N] + [O]C(=O)Cc1ccc([N+](=O)[O-])cc1; 218
- C-O: COCC=N[O] + O=[C]Cc1ccc([N+](=O)[O-])cc1; 308
- C-C: COCC=NO[C]=O + [CH2]c1ccc([N+](=O)[O-])cc1; 327
- C-C: [CH2]C(=O)ON=CCOC + O=[N+]([O-])c1cc[c]cc1; 416
- C-H: [CH2]OCC=NOC(=O)Cc1ccc([N+](=O)[O-])cc1 + [H]; 406
- C-H: CO[CH]C=NOC(=O)Cc1ccc([N+](=O)[O-])cc1 + [H]; 340
- C-H: COC[C]=NOC(=O)Cc1ccc([N+](=O)[O-])cc1 + [H]; 443
- C-H: COCC=NOC(=O)[CH]c1ccc([N+](=O)[O-])cc1 + [H]; 359
- C-H: COCC=NOC(=O)Cc1[c]cc([N+](=O)[O-])cc1 + [H]; 476
- C-H: COCC=NOC(=O)Cc1c[c]c([N+](=O)[O-])cc1 + [H]; 483

**COCCC(=O)ON=CS**

- C-O: [CH3] + [O]CCC(=O)ON=CS; 351
- C-O: C[O] + [CH2]CC(=O)ON=CS; 362
- C-C: [CH2]OC + [CH2]C(=O)ON=CS; 348
- C-C: [CH2]COC + O=[C]ON=CS; 389
- C-O: COCC[C]=O + [O]N=CS; 316
- N-O: COCCC([O])=O + [N]=CS; 217
- C-S: [CH]=NOC(=O)CCOC + [SH]; 352
- C-H: [CH2]OCCC(=O)ON=CS + [H]; 404
- C-H: CO[CH]CC(=O)ON=CS + [H]; 399
- C-H: COC[CH]C(=O)ON=CS + [H]; 399
- C-H: COCCC(=O)ON=[C]S + [H]; 438
- S-H: COCCC(=O)ON=C[S] + [H]; 367

**COCCC(=O)ON=Cc1ccc(C)cc1**

- C-O: [CH3] + Cc1ccc(C=NOC(=O)CC[O])cc1; 350
- C-O: C[O] + [CH2]CC(=O)ON=Cc1ccc(C)cc1; 359
- C-C: [CH2]OC + [CH2]C(=O)ON=Cc1ccc(C)cc1; 348
- C-C: [CH2]COC + Cc1ccc(C=NO[C]=O)cc1; 385
- C-O: COCC[C]=O + Cc1ccc(C=N[O])cc1; 303
- N-O: COCCC([O])=O + Cc1ccc(C=[N])cc1; 218
- C-C: [CH]=NOC(=O)CCOC + Cc1cc[c]cc1; 473
- C-C: COCCC(=O)ON=Cc1cc[c]cc1 + [CH3]; 434
- C-H: [CH2]OCCC(=O)ON=Cc1ccc(C)cc1 + [H]; 405
- C-H: CO[CH]CC(=O)ON=Cc1ccc(C)cc1 + [H]; 400
- C-H: COC[CH]C(=O)ON=Cc1ccc(C)cc1 + [H]; 398
- C-H: COCCC(=O)ON=Cc1[c]cc(C)cc1 + [H]; 473
- C-H: COCCC(=O)ON=Cc1c[c]c(C)cc1 + [H]; 471
- C-H: [CH2]c1ccc(C=NOC(=O)CCOC)cc1 + [H]; 376